Calculated electron affinities of radicals (isolated molecules, 298.15 K, from a machine-learned potential, ±2 kJ/mol)

radical: anion | electron affinity (kJ/mol)
- O=C([CH]F)CC(=O)CF: O=C([CH-]F)CC(=O)CF | 230.7
- O=C([CH]C(=O)CF)CF: O=C([CH-]C(=O)CF)CF | 323.9